# Calculated torsional energies (gas phase, the rest relaxed at each angle, atoms numbered as in the SMILES, hydrogens last, machine-learned potential, ±0.1 kcal/mol)

## FC/C=C/CCl

C3-C4-C5-Cl6 angle (degrees),relative energy (kcal/mol)
-165,2.1
-150,1.2
-135,0.4
-120,0.0
-105,0.2
-90,0.9
-75,1.9
-60,2.5
-45,2.3
-30,1.6
-15,0.9
0,0.6
15,0.9
30,1.6
45,2.3
60,2.5
75,1.9
90,0.9
105,0.2
120,0.0
135,0.4
150,1.2
165,2.1
180,2.6

## C#CCOC(C)=S

C2-C3-O4-C5 angle (degrees),relative energy (kcal/mol)
-165,1.5
-150,2.0
-135,2.3
-120,2.1
-105,1.3
-90,0.4
-75,0.0
-60,0.6
-45,2.2
-30,4.2
-15,6.2
0,7.7
15,6.2
30,4.2
45,2.2
60,0.6
75,0.0
90,0.4
105,1.3
120,2.1
135,2.3
150,2.0
165,1.5
180,1.3

## C1N[C@@H]1[C@@H]1CO1

N2-C3-C4-C5 angle (degrees),relative energy (kcal/mol)
-165,0.6
-150,1.5
-135,2.0
-120,1.8
-105,1.4
-90,1.1
-75,1.0
-60,1.1
-45,1.2
-30,1.4
-15,1.6
0,1.1
15,0.3
30,0.0
45,0.8
60,2.3
75,3.8
90,4.9
105,4.8
120,3.7
135,2.1
150,0.7
165,0.0
180,0.0

## c1cc([C@@H]2CCCO2)ccn1

C2-C3-C4-C5 angle (degrees),relative energy (kcal/mol)
-165,2.5
-150,2.3
-135,1.5
-120,0.8
-105,0.3
-90,0.0
-75,0.0
-60,0.2
-45,0.6
-30,1.1
-15,1.7
0,2.2
15,2.5
30,2.3
45,1.6
60,0.8
75,0.3
90,0.0
105,0.0
120,0.2
135,0.6
150,1.0
165,1.6
180,2.1

## O=C1NC(=O)[C@@H]([N+](=O)[O-])[C@@H]1F

C4-C6-N7-O8 angle (degrees),relative energy (kcal/mol)
-165,2.0
-150,1.3
-135,0.6
-120,0.1
-105,0.0
-90,0.2
-75,0.8
-60,1.8
-45,3.0
-30,3.7
-15,3.2
0,2.6
15,2.1
30,1.5
45,0.7
60,0.1
75,0.0
90,0.3
105,0.9
120,1.8
135,2.9
150,3.8
165,3.3
180,2.6